Conformers (computed, isolated molecules, atoms numbered as in the SMILES, hydrogens last, ±0.1 kcal/mol):

C[C@@H]1CC[C@H]2[C@@H](CCN[C@@H]2N(C)[C@@H](OC(C)(C)C)c2nnc[nH]2)C1:

conformer  shape                                                                                                                                                                           energy above the lowest (kcal/mol)
1          N9-C10-N11-C12 -80°; C10-N11-C13-O14 -84°; N11-C13-O14-C15 -145°; C13-O14-C15-C16 -55°; N11-C13-C19-N20 105°; hydrogen bond N23-H···N9 2.12 Å                                   0.00
2          N9-C10-N11-C12 -52°; C10-N11-C13-O14 56°; N11-C13-O14-C15 -143°; C13-O14-C15-C16 -62°; N11-C13-C19-N20 121°                                                                     3.33
3          N9-C10-N11-C12 70°; C10-N11-C13-O14 -51°; N11-C13-O14-C15 -164°; C13-O14-C15-C16 159°; N11-C13-C19-N20 126°; hydrogen bond N23-H···N9 1.97 Å                                    3.57
4          N9-C10-N11-C12 52°; C10-N11-C13-O14 -88°; N11-C13-O14-C15 -84°; C13-O14-C15-C16 63°; N11-C13-C19-N20 49°; hydrogen bond N9-H···N20 2.07 Å                                       4.10
5          N9-C10-N11-C12 -77°; C10-N11-C13-O14 -78°; N11-C13-O14-C15 -144°; C13-O14-C15-C16 -55°; N11-C13-C19-N20 111°; hydrogen bond N9-H···O14 2.03 Å; hydrogen bond N23-H···N9 2.20 Å  4.57

C[C@@H]1CC[C@@H]2[C@H](N[C@@H](/C=N\O)C[C@@H]2P(C)C)[C@H]1N(C)C:

conformer  shape                                                                                                                                                                                                                                                                                       energy above the lowest (kcal/mol)
1          N7-C8-C9-N10 -160°; C9-N10-O11-H34 178°; C12-C13-P14-C15 142°; C6-C17-N18-C19 83°; C1 on C2 equatorial; C13 on C5 equatorial; N7 on C6 equatorial; N18 on C17 equatorial; C4 on C5 equatorial; C17 on C6 equatorial; C9 on C8 equatorial; P14 on C13 axial                                  0.00
2          N7-C8-C9-N10 -158°; C9-N10-O11-H34 178°; C12-C13-P14-C15 70°; C6-C17-N18-C19 83°; C1 on C2 equatorial; C13 on C5 equatorial; N7 on C6 equatorial; N18 on C17 equatorial; C4 on C5 equatorial; C17 on C6 equatorial; C9 on C8 equatorial; P14 on C13 axial                                   2.56
3          N7-C8-C9-N10 41°; C9-N10-O11-H34 -15°; C12-C13-P14-C15 72°; C6-C17-N18-C19 -142°; C1 on C2 equatorial; C13 on C5 equatorial; N7 on C6 equatorial; N18 on C17 equatorial; C4 on C5 equatorial; C17 on C6 equatorial; C9 on C8 equatorial; P14 on C13 axial; hydrogen bond O11-H···N7 1.79 Å  4.47
4          N7-C8-C9-N10 63°; C9-N10-O11-H34 180°; C12-C13-P14-C15 143°; C6-C17-N18-C19 83°; C1 on C2 equatorial; C13 on C5 equatorial; N7 on C6 equatorial; N18 on C17 equatorial; C4 on C5 equatorial; C17 on C6 equatorial; C9 on C8 equatorial; P14 on C13 axial                                    6.02

C[C@@H]1CC[C@@H]2[C@@H]([C@H](C)CC[C@@H]2OC(F)(F)F)[C@@H](Sc2ccc[nH]2)C1:

conformer  shape                                                                                                                                                                 energy above the lowest (kcal/mol)
1          C10-C11-O12-C13 131°; C11-O12-C13-F14 177°; C6-C17-S18-C19 -59°; C17-S18-C19-C20 95°; C4 on C5 axial; C17 on C6 equatorial; C8 on C7 axial; O12 on C11 equatorial     0.00
2          C10-C11-O12-C13 107°; C11-O12-C13-F14 -177°; C6-C17-S18-C19 -55°; C17-S18-C19-C20 -78°; C4 on C5 axial; C17 on C6 equatorial; C8 on C7 axial; O12 on C11 equatorial   0.28
3          C10-C11-O12-C13 106°; C11-O12-C13-F14 66°; C6-C17-S18-C19 -82°; C17-S18-C19-C20 -65°; C4 on C5 equatorial; C17 on C6 axial; C8 on C7 equatorial; O12 on C11 axial     0.58
4          C10-C11-O12-C13 104°; C11-O12-C13-F14 -177°; C6-C17-S18-C19 -167°; C17-S18-C19-C20 -98°; C4 on C5 equatorial; C17 on C6 axial; C8 on C7 equatorial; O12 on C11 axial  0.93
5          C10-C11-O12-C13 138°; C11-O12-C13-F14 58°; C6-C17-S18-C19 -171°; C17-S18-C19-C20 -96°; C4 on C5 axial; C17 on C6 equatorial; C8 on C7 axial; O12 on C11 equatorial    1.64

C[C@@H]1CC[C@@H]2[C@@H]([C@H](C)CC[C@@H]2OC(F)(F)F)[C@H](Sc2ccc[nH]2)C1:

conformer  shape                                                                                                                                                               energy above the lowest (kcal/mol)
1          C10-C11-O12-C13 127°; C11-O12-C13-F14 58°; C6-C17-S18-C19 -61°; C17-S18-C19-C20 97°; C4 on C5 axial; C17 on C6 equatorial; C8 on C7 axial; O12 on C11 equatorial    0.00
2          C10-C11-O12-C13 125°; C11-O12-C13-F14 -62°; C6-C17-S18-C19 -54°; C17-S18-C19-C20 -77°; C4 on C5 axial; C17 on C6 equatorial; C8 on C7 axial; O12 on C11 equatorial  0.42
3          C10-C11-O12-C13 68°; C11-O12-C13-F14 -78°; C6-C17-S18-C19 -65°; C17-S18-C19-C20 94°; C4 on C5 axial; C17 on C6 equatorial; C8 on C7 axial; O12 on C11 equatorial    1.08
4          C10-C11-O12-C13 101°; C11-O12-C13-F14 65°; C6-C17-S18-C19 159°; C17-S18-C19-C20 107°; C4 on C5 equatorial; C17 on C6 axial; C8 on C7 equatorial; O12 on C11 axial   2.14
5          C10-C11-O12-C13 65°; C11-O12-C13-F14 -80°; C6-C17-S18-C19 99°; C17-S18-C19-C20 72°; C4 on C5 axial; C17 on C6 equatorial; C8 on C7 axial; O12 on C11 equatorial     2.91

C[C@@H]1CC[C@@H]2[C@@H]1CCC[C@@H]2[N+](=O)[O-]:

conformer  shape                                                                            energy above the lowest (kcal/mol)
1          C9-C10-N11-O12 135°; C4 on C5 equatorial; C2 on C6 equatorial; N11 on C10 axial  0.00
2          C9-C10-N11-O12 -46°                                                              4.63

C[C@@H]1CC[C@@H]2[C@H]1CCC[C@@H]2[N+](=O)[O-]:

conformer  shape                                                                            energy above the lowest (kcal/mol)
1          C9-C10-N11-O12 159°; C4 on C5 axial; C2 on C6 equatorial; N11 on C10 equatorial  0.00
2          C9-C10-N11-O12 148°; C4 on C5 equatorial; C2 on C6 axial; N11 on C10 axial       2.98
3          C9-C10-N11-O12 150°                                                              3.19
4          C9-C10-N11-O12 -58°                                                              4.47
5          C9-C10-N11-O12 155°                                                              4.89